Isomers of C12H11F3O (calculated, gas phase, 298.15 K, ±1.1 kJ/mol):

isomer                          enthalpy above the lowest of these (kJ/mol)
CC(=O)C/C=C\c1cccc(C(F)(F)F)c1  6
CC(=O)C/C=C/c1cccc(C(F)(F)F)c1  0